Calculated positions (Å), relaxed molecules. Atoms in no particular order

{"atoms": ["C", "C", "C", "H", "H", "H", "H", "H", "H", "H", "H", "H", "Si", "H", "H", "H", "C", "H", "H", "H", "C", "C", "C", "C", "C", "H", "H", "H", "C", "H", "H"],
 "positions": [[-0.844, -2.472, -0.828], [-0.969, -2.644, 2.211], [-2.108, -0.215, 0.792], [1.725, -1.534, 0.96], [-0.512, 3.048, -2.323], [-2.161, 0.359, -0.134], [-0.326, 1.592, -0.049], [2.518, 0.468, -0.055], [-0.702, -1.831, -1.699], [1.252, 0.541, -2.441], [-3.065, -0.723, 0.92], [-1.937, -3.143, 2.167], [-0.738, -1.488, 0.758], [-0.197, -3.415, 2.225], [-0.074, -3.245, -0.857], [-0.913, -2.102, 3.156], [0.394, 1.078, -2.034], [-0.517, 0.545, -2.299], [0.984, 2.891, -3.261], [-1.997, 0.487, 1.621], [1.297, 0.447, 1.77], [1.216, 2.778, -1.008], [0.966, -0.757, 0.907], [1.491, 0.524, 0.288], [0.63, 1.422, -0.544], [2.166, 0.392, 2.41], [-1.812, -2.965, -0.927], [0.469, 1.009, 2.182], [0.475, 2.587, -2.349], [2.296, 2.697, -1.141], [0.995, 3.662, -0.415]]}

Bonds of each atom but hydrogen, with their lengths:
C1: H9 1.091, Si13 1.869, H15 1.091, H27 1.091
C2: H12 1.090, Si13 1.871, H14 1.091, H16 1.091
C3: H6 1.091, H11 1.091, Si13 1.870, H20 1.092
Si13: C1 1.869, C2 1.871, C3 1.870, C23 1.860
C17: H10 1.091, H18 1.088, C25 1.547, C29 1.544
C21: C23 1.518, C24 1.497, H26 1.081, H28 1.082
C22: C25 1.548, C29 1.544, H30 1.091, H31 1.087
C23: H4 1.087, Si13 1.860, C21 1.518, C24 1.516
C24: H8 1.084, C21 1.497, C23 1.516, C25 1.497
C25: H7 1.090, C17 1.547, C22 1.548, C24 1.497
C29: H5 1.090, C17 1.544, H19 1.088, C22 1.544

SMILES: C[Si](C)(C)[C@@H]1C[C@@H]1C1CCC1

Atoms in the order of the SMILES: C1, Si13, C3, C2, C23, C21, C24, C25, C17, C29, C22


{"atoms": ["O", "N", "N", "H", "C", "C", "C", "C", "O", "H", "H", "O", "H", "C", "H", "H", "O", "H", "H", "C", "H", "H", "C", "H", "H"],
 "positions": [[-2.979, 1.453, -2.274], [-1.931, 1.451, -0.267], [-0.672, -1.579, 0.169], [-2.617, -1.211, -1.299], [-1.831, -0.55, -1.658], [0.544, -1.73, 0.933], [0.657, 0.37, -2.516], [0.853, -0.469, 1.71], [0.219, 0.557, 1.668], [-1.73, -0.686, -2.731], [0.015, 1.245, -2.445], [1.938, -0.634, 2.472], [1.422, -1.959, 0.325], [-0.589, -0.899, -0.901], [0.386, -0.224, -3.386], [1.69, 0.688, -2.605], [0.604, -0.413, -1.324], [-1.351, 0.986, 0.418], [-2.255, 2.383, -0.085], [2.303, 0.513, 3.249], [3.194, 0.223, 3.794], [1.501, 0.773, 3.935], [-2.301, 0.887, -1.436], [0.42, -2.536, 1.655], [2.506, 1.359, 2.599]]}

Bonds of each atom but hydrogen, with their lengths:
O1: C23 1.217
N2: H18 1.011, H19 1.003, C23 1.350
N3: C6 1.444, C14 1.271
C5: H4 1.088, H10 1.086, C14 1.496, C23 1.528
C6: N3 1.444, C8 1.513, H13 1.092, H24 1.089
C7: H11 1.088, H15 1.088, H16 1.084, O17 1.427
C8: C6 1.513, O9 1.207, O12 1.336
O9: C8 1.207
O12: C8 1.336, C20 1.433
C14: N3 1.271, C5 1.496, O17 1.356
O17: C7 1.427, C14 1.356
C20: O12 1.433, H21 1.084, H22 1.087, H25 1.086
C23: O1 1.217, N2 1.350, C5 1.528

Double bonds: O1=C23, N3=C14, C8=O9

N3=C14 Z: C6 and O17 on the same side

SMILES: COC(=O)C/N=C(/CC(N)=O)OC

Atoms in the order of the SMILES: C20, O12, C8, O9, C6, N3, C14, C5, C23, N2, O1, O17, C7